## Computed electron affinities of radicals (gas phase, 298.15 K, ±0.4 kcal/mol)

radical: anion; electron affinity (kcal/mol)
- [O]CCC=C[N+](=O)[O-]: O=[N+]([O-])C=CCC[O-]; 58.6
- O=[N+]([O-])C=C[S]: O=[N+]([O-])C=C[S-]; 76.6